Geometry of CC(=O)N[C@]12NCOCC[C@]13C[C@H](Br)[C@H]3SCS2, C11H17BrN2O2S2 (computed, gas phase, Å, at the energy minimum):

Rotational constants (GHz): 0.354, 0.222, 0.204

35
CC(=O)N[C@]12NCOCC[C@]13C[C@H](Br)[C@H]3SCS2 C11H17BrN2O2S2
C 0.9048 3.7109 -1.1063
C 0.7718 2.2099 -1.1665
O 0.7157 1.6093 -2.2264
N 0.7184 1.5894 0.0508
C 0.8346 0.1436 0.2613
N 1.9418 -0.3352 -0.5378
C 2.1077 -1.7506 -0.7409
O 1.1099 -2.3373 -1.5531
C 0.0169 -2.8912 -0.8445
C -0.4355 -2.0725 0.3557
C -0.5356 -0.5605 0.1224
C -1.5238 -0.2374 -1.0352
C -2.6501 -0.2614 0.0189
Br -4.1122 0.9870 -0.1861
C -1.5928 0.0837 1.0589
S -1.5803 -0.4177 2.7750
C 0.0047 0.4115 3.0471
S 1.4212 -0.0791 2.0087
H 0.2212 4.1451 -1.8301
H 0.7004 4.1186 -0.1191
H 1.9190 3.9765 -1.3997
H 1.0064 2.1468 0.8370
H 1.8832 0.1205 -1.4430
H 2.1825 -2.2564 0.2232
H 3.0426 -1.8810 -1.2797
H -0.7826 -2.9843 -1.5781
H 0.2661 -3.9010 -0.5006
H -1.4092 -2.4603 0.6625
H 0.2170 -2.2533 1.2074
H -1.5852 -0.9439 -1.8577
H -1.3846 0.7644 -1.4285
H -3.1075 -1.2359 0.1473
H -1.4595 1.1662 1.0278
H -0.1549 1.4865 2.9669
H 0.3280 0.1890 4.0624